**Bond dissociation enthalpies, calculated (isolated molecules, 298.15 K, ±0.4 kcal/mol)**

**FC1COC(Br)C1**

bond  radicals formed        bond dissociation enthalpy (kcal/mol)
C-F   [F] + BrC1C[CH]CO1     111.8
C-Br  FC1C[CH]OC1 + [Br]     68.9
C-H   F[C]1COC(Br)C1 + [H]   101.0
C-H   FC1[CH]OC(Br)C1 + [H]  96.3
C-H   FC1CO[C](Br)C1 + [H]   97.1
C-H   FC1[CH]C(Br)OC1 + [H]  97.0

**CP(C)CCCCCl**

bond  radicals formed         bond dissociation enthalpy (kcal/mol)
C-P   [CH3] + C[P]CCCCCl      74.3
C-P   C[P]C + [CH2]CCCCl      72.5
C-C   [CH2]P(C)C + [CH2]CCCl  84.2
C-C   [CH2]CP(C)C + [CH2]CCl  87.5
C-C   [CH2]CCP(C)C + [CH2]Cl  88.8
C-Cl  [CH2]CCCP(C)C + [Cl]    85.1
C-H   [CH2]P(C)CCCCCl + [H]   97.5
C-H   CP(C)[CH]CCCCl + [H]    94.1
C-H   CP(C)C[CH]CCCl + [H]    97.4
C-H   CP(C)CC[CH]CCl + [H]    97.8
C-H   CP(C)CCC[CH]Cl + [H]    97.3